## Bond dissociation enthalpy by substituent, computed (gas phase, 298.15 K, ±0.02 eV)

| substituent | molecule | product | bond dissociation enthalpy (eV) |
| --- | --- | --- | --- |
| silyl | C=C(C)CC([SiH3])=S | [CH2]C(=C)C + [SiH3][C]=S | 2.787 |
| methylthio | C=C(C)CC(=S)SC | [CH2]C(=C)C + CS[C]=S | 2.940 |
| H | C=C(C)CC=S | [CH2]C(=C)C + [CH]=S | 3.112 |
| amino | C=C(C)CC(N)=S | [CH2]C(=C)C + N[C]=S | 3.168 |
| methoxy | C=C(C)CC(=S)OC | [CH2]C(=C)C + CO[C]=S | 3.303 |
| fluoro | C=C(C)CC(F)=S | [CH2]C(=C)C + F[C]=S | 3.445 |

| substituent | molecule | product | bond dissociation enthalpy (eV) |
| --- | --- | --- | --- |
| acetamido | CC(=O)Nc1ccccc1C(C)C | CC(=O)Nc1c[c]ccc1C(C)C + [H] | 4.890 |
| aminomethyl | CC(C)c1ccccc1CN | CC(C)c1cc[c]cc1CN + [H] | 4.891 |
| benzyl | CC(C)c1ccccc1Cc1ccccc1 | CC(C)c1cc[c]cc1Cc1ccccc1 + [H] | 4.891 |
| hydroxy | CC(C)c1ccccc1O | CC(C)c1cc[c]cc1O + [H] | 4.894 |
| H | CC(C)c1ccccc1 | CC(C)c1cc[c]cc1 + [H] | 4.895 |
| bromo | CC(C)c1ccccc1Br | CC(C)c1cc[c]cc1Br + [H] | 4.903 |
| acetoxy | CC(=O)Oc1ccccc1C(C)C | CC(=O)Oc1c[c]ccc1C(C)C + [H] | 4.908 |
| carboxy | CC(C)c1ccccc1C(=O)O | CC(C)c1cc[c]cc1C(=O)O + [H] | 4.912 |